Computed deprotonation enthalpies (isolated molecules, 298.15 K, ±2 kJ/mol)

C=Cc1cc(O)on1

{"ion_formed": "C=Cc1cc([O-])on1", "atom": "O", "deprotonation_enthalpy_kj_per_mol": 1372.3}

CC(=O)Oc1cccnc1C1CC1

{"ion_formed": "[CH2-]C(=O)Oc1cccnc1C1CC1", "atom": "C", "deprotonation_enthalpy_kj_per_mol": 1498.5}